# Calculated geometry (gas phase, Å, at the energy minimum)

21
C5H12N2OS
H 0.4044 -1.7123 1.3492
N 1.4430 0.0751 1.3360
S -1.9382 -1.1703 -2.1425
H 2.7888 1.6517 1.1745
O -3.2488 -1.7607 -1.7860
H 3.2109 0.2153 0.2382
N 0.2045 -0.8034 -0.5554
C 0.3428 0.8949 1.8105
H 1.9331 1.3004 -0.3404
H 1.8612 -1.6709 0.3270
H -1.0572 1.0270 -1.9785
H 0.7357 1.6878 2.4442
C -0.8916 -1.4058 -0.6873
H -2.5696 0.8293 -1.0255
H -0.2271 1.3573 0.9932
H -2.6469 0.9761 -2.8065
H -1.3210 -2.1434 0.0025
C 2.3868 0.8538 0.5523
C 0.9906 -1.1022 0.6538
C -2.0635 0.6144 -1.9642
H -0.3378 0.2858 2.4047

Structure: CN(C)C/N=C/[S@](C)=O

21
C5H12N2OS
O 2.2963 -0.5975 -2.6620
S 1.3949 -0.5830 -1.4827
N -0.7742 -0.2178 0.4619
C -1.4075 0.3742 -0.7019
H -0.9573 -1.8742 1.7123
H -0.2121 0.2905 2.4076
H -1.3907 -2.1626 0.0228
H -1.7689 0.9820 1.9094
H -2.3676 0.8400 -0.4491
H 1.8301 -0.0449 0.8147
C 0.6185 1.0636 -1.5975
H 3.1288 -1.0051 0.0389
C -1.4507 -1.4469 0.8411
H 1.2980 1.7542 -2.0999
C 2.4412 -0.1699 -0.0735
H 2.9984 0.7328 -0.3169
N -0.5658 1.3977 -1.3186
H -0.2545 1.6420 1.2636
H -1.5931 -0.4165 -1.4325
C -0.7556 0.7255 1.5699
H -2.5083 -1.2840 1.0924

Structure: CN(C)C/N=C\[S@](C)=O

25
C12H10ClNS
H -2.4106 1.2222 -0.7763
C -1.0727 -1.4619 -3.2088
H 0.0325 -2.2040 -1.5232
H -3.1712 1.2023 -3.1343
C -2.0332 0.4700 -1.4568
C 2.8374 1.5929 3.1602
C 1.3668 0.3685 1.8353
N 0.0353 -1.6230 0.9240
H 3.7566 2.0937 3.4205
H 3.3430 0.8481 1.1327
H 1.6461 1.9401 4.9779
H -1.2643 0.1334 1.0848
S 0.4602 0.6662 3.2730
H -0.7107 -2.2090 -3.8995
C -0.6532 -1.4504 -1.8852
C -2.4646 0.4676 -2.7780
C -1.9738 -0.4986 -3.6443
C 2.6137 0.9232 1.9253
C 0.8227 -0.4005 0.7052
C -0.6376 -0.4272 0.4000
Cl -2.4949 -0.5050 -5.2965
H 1.4970 -0.4731 -0.1399
H -0.1586 -1.7242 1.9151
C -1.1232 -0.4809 -1.0001
C 1.7570 1.5293 3.9892

Structure: Clc1ccc([C@H]2N[C@@H]2c2cccs2)cc1

29
C15H14
H -3.0791 -3.8558 1.6286
C 0.8309 1.3960 -0.9313
H 0.9083 3.9378 -1.9076
H 0.2187 -5.6477 -0.4329
H -1.9096 2.3330 2.5527
C -1.4850 -4.8972 0.6367
H 1.7871 1.5016 0.9933
C -0.5338 -2.3608 -0.0469
C -1.7046 -2.4980 0.7073
C 1.9791 1.8607 -0.0162
C 0.3501 0.0510 -0.6523
C 0.6654 3.7675 -0.8580
H 2.9317 1.4471 -0.3396
H -2.2331 -1.6096 1.0223
H 2.8226 3.8221 -0.5368
H 1.8841 3.8097 0.9433
C 1.9356 3.4042 -0.0649
C -0.0472 -1.0592 -0.3851
C -1.4325 2.3844 1.6060
C 0.1541 -3.5083 -0.4556
H -0.9643 2.4776 -1.5643
H 1.0579 -3.4013 -1.0379
H -1.8529 -5.8785 0.9006
C -2.1745 -3.7598 1.0450
C -0.3208 -4.7674 -0.1137
H 1.1676 1.4424 -1.9706
H 0.1661 4.6559 -0.4795
C -0.9005 2.4358 0.5251
C -0.2216 2.5169 -0.7678

Structure: C#C[C@H]1CCC[C@H]1C#Cc1ccccc1